Tautomers (calculated, isolated molecules, 298.15 K, ±0.5 kcal/mol)

tautomer A	tautomer B	ΔH (A to B) (kcal/mol)	ΔG (A to B) (kcal/mol)
C=CC(F)CC(C=C)NC(=C)O	C=CC(F)CC(C=C)NC(C)=O	-26.6	-27.6
C=CC(F)CC(C=C)N=C(C)O	C=CC(F)CC(C=C)NC(C)=O	-13.5	-14.0
C=CC(O)CC(C=C)C=C(C)O	C=CC(O)CC(C=C)CC(C)=O	-11.6	-12.3
C=CC(O)CC(C=C)CC(=C)O	C=CC(O)CC(C=C)CC(C)=O	-13.5	-13.7
C=CCCC(C=C)=C(O)O	C=CCCC(C=C)C(=O)O	-18.7	-19.1
C=CCCC(C=C)=C(O)OC	C=CCCC(C=C)C(=O)OC	-21.5	-21.9
C=CCCC(C=C)C(=C)O	C=CCCC(C=C)C(C)=O	-12.3	-13.4
C=CCCC(C=C)=C(C)O	C=CCCC(C=C)C(C)=O	-6.2	-7.0
C=CCCC(=CC)C(=C)O	C=CCCC(C=C)C(C)=O	-7.8	-8.0
C=CCCC(=CC)C(C)=O	C=CCCC(C=C)C(C)=O	5.0	4.8
C=CCCC(C=C)C=C(O)O	C=CCCC(C=C)CC(=O)O	-23.1	-23.1